Geometry (computed, isolated molecules, Å, at the energy minimum):

**CC(C)(C)c1ccc(Cc2ccccc2)[nH]1, C15H19N**

Rotational constants (GHz): 0.957, 0.299, 0.266

35
CC(C)(C)c1ccc(Cc2ccccc2)[nH]1 C15H19N
C -0.8705 1.1027 2.9349
C -0.0277 1.8214 1.8758
C 1.4215 1.3300 1.9620
C -0.0630 3.3221 2.1461
C -0.5819 1.5471 0.5057
C -1.0533 2.3853 -0.4774
C -1.4318 1.5805 -1.5920
C -1.1878 0.2720 -1.2590
C -1.4136 -1.0022 -2.0065
C -0.2499 -1.9576 -1.8891
C 1.0201 -1.5773 -2.3299
C 2.0987 -2.4430 -2.2126
C 1.9267 -3.7034 -1.6439
C 0.6705 -4.0882 -1.1957
C -0.4107 -3.2171 -1.3185
N -0.6796 0.2658 0.0160
H -0.4801 1.3094 3.9326
H -0.8581 0.0217 2.7894
H -1.9068 1.4367 2.8914
H 1.8316 1.5363 2.9520
H 2.0411 1.8302 1.2182
H 1.4908 0.2548 1.7905
H -1.0833 3.7026 2.0998
H 0.5399 3.8649 1.4183
H 0.3340 3.5284 3.1404
H -1.1198 3.4569 -0.4084
H -1.8456 1.9204 -2.5262
H -2.3173 -1.5009 -1.6472
H -1.5880 -0.7510 -3.0536
H 1.1571 -0.5919 -2.7569
H 3.0748 -2.1362 -2.5615
H 2.7671 -4.3764 -1.5507
H 0.5278 -5.0635 -0.7517
H -1.3900 -3.5216 -0.9713
H -0.3430 -0.5589 0.4790

**COC/C=C/CSC, C6H12OS**

Rotational constants (GHz): 3.783, 0.630, 0.568

20
COC/C=C/CSC C6H12OS
C -0.5250 3.3255 -0.8794
O -0.4856 2.0747 -0.2334
C 0.7767 1.4549 -0.3842
C 0.7753 0.1881 0.3997
C 1.0453 -1.0072 -0.1241
C 1.0177 -2.2793 0.6514
S -0.3133 -3.3799 0.0957
C -1.7321 -2.3835 0.5777
H 0.2331 4.0031 -0.4741
H -1.5106 3.7475 -0.7082
H -0.3600 3.2215 -1.9564
H 0.9799 1.2505 -1.4421
H 1.5587 2.1335 -0.0182
H 0.5351 0.2784 1.4540
H 1.2586 -1.0944 -1.1846
H 1.9315 -2.8545 0.5022
H 0.9053 -2.0879 1.7188
H -1.7766 -2.2754 1.6598
H -1.6958 -1.4026 0.1091
H -2.6182 -2.9129 0.2363